A distorted molecule, calculated positions (Å) and forces (eV/Å, ±0.009). Atoms in the order of the SMILES, hydrogens last

CSC[C@](C)(N)C#N

Energy above the relaxed shape: 3.20 eV

18
positions, forces
C 1.99 -1.92 -0.15 0.34 1.54 -2.73
S 1.39 -0.65 -1.40 0.58 -0.37 0.59
C -0.32 -0.40 -0.89 0.84 -1.29 1.42
C -0.53 0.76 0.25 -0.81 -1.41 -7.44
C -2.06 0.84 0.30 1.84 -2.23 6.83
N 0.12 1.94 -0.46 -18.95 2.87 4.97
C 0.08 0.32 1.38 4.21 -1.67 8.81
N 0.62 0.05 2.44 -2.57 1.09 -5.14
H 1.35 -2.75 -0.30 -0.32 -0.86 0.42
H 3.00 -2.08 -0.53 -0.02 -0.43 0.20
H 2.04 -1.46 0.79 -0.20 0.21 1.47
H -0.64 -1.46 -0.57 -0.21 1.66 -0.22
H -0.79 -0.07 -1.79 -0.66 0.16 -0.23
H -2.45 1.09 -0.56 -1.97 0.86 -4.17
H -2.22 1.59 1.05 -0.69 0.72 0.17
H -2.50 -0.13 0.86 0.98 1.91 -1.84
H -0.11 2.67 0.32 0.96 -0.84 -2.32
H 0.93 1.86 -0.51 16.65 -1.94 -0.78